Distorted molecules: computed positions (Å) and forces (eV/Å, ±0.009); atoms in the order of the SMILES, hydrogens last

NC(=O)/C=C/C=C/C=C\c1ccc(F)cc1

Energy above the relaxed shape: 1.644 eV

N1: at (0.653, -5.436, -2.998); force (-1.846, 1.373, -2.765)
C2: at (0.223, -4.115, -2.662); force (1.531, -1.728, -0.853)
O3: at (-0.314, -3.443, -3.504); force (-0.669, 0.528, -0.242)
C4: at (0.646, -3.596, -1.325); force (0.403, -3.803, -0.786)
C5: at (0.274, -2.405, -0.959); force (0.088, 1.807, 2.812)
C6: at (0.548, -1.846, 0.381); force (1.027, 0.577, -0.489)
C7: at (0.318, -0.513, 0.689); force (-0.618, -2.673, -2.724)
C8: at (0.731, -0.016, 1.912); force (-0.975, 1.297, 3.797)
C9: at (0.364, 1.234, 2.384); force (1.013, -0.543, -2.550)
C10: at (-0.094, 2.376, 1.507); force (-1.893, 0.014, 5.644)
C11: at (-1.010, 3.318, 2.193); force (1.808, -1.666, -3.415)
C12: at (-1.573, 4.315, 1.442); force (-0.071, 1.429, -0.556)
C13: at (-1.114, 4.487, 0.125); force (0.576, -0.068, -2.330)
F14: at (-1.609, 5.547, -0.689); force (0.702, -1.781, 1.749)
C15: at (-0.180, 3.599, -0.522); force (-1.785, 2.350, 1.022)
C16: at (0.308, 2.556, 0.253); force (-1.482, 2.217, -1.281)
H17: at (0.316, -5.873, -3.935); force (0.764, 1.476, 2.576)
H18: at (0.988, -6.059, -2.336); force (0.557, -1.032, 1.333)
H19: at (1.149, -4.351, -0.683); force (-0.296, 0.917, -0.221)
H20: at (-0.227, -1.793, -1.652); force (-0.656, 0.647, -0.781)
H21: at (1.201, -2.462, 1.070); force (-1.006, 0.698, -0.728)
H22: at (-0.281, 0.077, -0.051); force (0.737, -0.442, 0.920)
H23: at (1.033, -0.758, 2.731); force (-0.058, 1.046, -1.504)
H24: at (0.626, 1.436, 3.383); force (-0.072, 0.481, 1.118)
H25: at (-1.313, 3.114, 3.162); force (-0.415, -0.239, 1.693)
H26: at (-2.284, 5.031, 1.873); force (0.313, -0.379, -0.334)
H27: at (0.118, 3.830, -1.547); force (-0.078, -0.285, 0.420)
H28: at (0.905, 1.867, -0.159); force (2.399, -2.219, -1.527)

CC#C[C@@H]1C=C1CF

Energy above the relaxed shape: 0.758 eV

C1: at (0.439, 3.126, 0.960); force (-0.425, -0.813, -1.000)
C2: at (-0.069, 1.788, 0.496); force (-0.618, 0.823, 0.199)
C3: at (-0.606, 0.763, 0.116); force (0.965, 0.890, 0.901)
C4: at (-1.116, -0.540, -0.217); force (-1.238, 1.840, -0.176)
C5: at (-0.964, -1.732, 0.635); force (-2.742, -1.180, 6.059)
C6: at (-0.228, -1.673, -0.341); force (3.210, -1.850, -5.309)
C7: at (0.755, -2.242, -1.286); force (3.193, 3.084, 4.427)
F8: at (1.342, -3.372, -0.786); force (-0.061, -0.592, 0.082)
H9: at (0.373, 3.874, 0.148); force (0.190, -0.484, 0.353)
H10: at (1.460, 2.958, 1.241); force (0.647, 0.321, 0.059)
H11: at (-0.070, 3.546, 1.821); force (-0.308, -0.336, 0.046)
H12: at (-2.031, -0.447, -0.768); force (-0.350, -0.289, -0.631)
H13: at (-1.241, -2.223, 1.585); force (0.151, 0.526, -0.945)
H14: at (1.586, -1.415, -1.257); force (-1.236, -1.436, -0.708)
H15: at (0.420, -2.414, -2.214); force (-1.377, -0.502, -3.358)

Br[C@H]1CC[C@@H]([C@@H]2CO2)CC1

Energy above the relaxed shape: 0.248 eV

Br1: at (-0.615, 2.438, -2.251); force (-0.005, -0.002, 0.012)
C2: at (0.497, 2.177, -0.646); force (0.011, -0.016, -0.006)
C3: at (-0.388, 1.867, 0.549); force (-0.089, 0.073, -0.015)
C4: at (-1.023, 0.485, 0.464); force (0.643, -0.240, 0.563)
C5: at (0.083, -0.604, 0.324); force (-3.618, 0.120, -4.775)
C6: at (-0.618, -1.948, 0.135); force (0.681, 0.390, 0.688)
C7: at (-0.804, -2.818, 1.294); force (-0.065, -0.134, -0.050)
O8: at (0.229, -3.082, 0.338); force (-0.051, -0.145, -0.005)
C9: at (0.879, -0.302, -0.982); force (0.264, -0.075, 0.814)
C10: at (1.516, 1.079, -0.900); force (0.050, 0.001, -0.084)
H11: at (0.983, 3.141, -0.530); force (-0.005, -0.003, 0.001)
H12: at (-1.147, 2.639, 0.664); force (0.014, 0.021, -0.004)
H13: at (0.257, 1.911, 1.433); force (0.006, 0.013, 0.023)
H14: at (-1.588, 0.284, 1.376); force (-0.077, 0.090, 0.005)
H15: at (-1.734, 0.464, -0.367); force (0.198, -0.201, -0.045)
H16: at (0.690, -0.631, 1.129); force (2.013, -0.107, 2.698)
H17: at (-1.304, -2.063, -0.700); force (0.086, 0.219, 0.001)
H18: at (-1.610, -3.540, 1.304); force (0.023, -0.012, 0.013)
H19: at (-0.450, -2.484, 2.261); force (-0.007, 0.005, 0.018)
H20: at (0.245, -0.355, -1.872); force (-0.158, -0.052, 0.241)
H21: at (1.650, -1.064, -1.088); force (0.069, 0.022, -0.091)
H22: at (2.087, 1.299, -1.801); force (0.009, 0.030, -0.005)
H23: at (2.217, 1.104, -0.059); force (0.008, 0.003, 0.001)